**Computed conformers (isolated molecules, atoms numbered as in the SMILES, hydrogens last, ±0.004 eV)**

NC(=O)[C@@H]1C[C@@H](Cl)C[C@](Br)(/C=N\O)N1:

| conformer | shape | energy above the lowest (eV) |
| --- | --- | --- |
| 1 | H15-N1-C2-O3 167°; N1-C2-C4-C5 -51°; C8-C9-C11-N12 43°; C11-N12-O13-H24 177°; C2 on C4 equatorial; Cl7 on C6 axial; Br10 on C9 axial; C11 on C9 equatorial | 0.000 |
| 2 | H15-N1-C2-O3 -8°; N1-C2-C4-C5 -175°; C8-C9-C11-N12 -164°; C11-N12-O13-H24 -179°; C2 on C4 equatorial; Cl7 on C6 axial; Br10 on C9 axial; C11 on C9 equatorial; hydrogen bond N14-H···O13 2.00 Å | 0.020 |
| 3 | H15-N1-C2-O3 178°; N1-C2-C4-C5 112°; C8-C9-C11-N12 -163°; C11-N12-O13-H24 -177°; hydrogen bond N14-H···O13 1.96 Å | 0.041 |
| 4 | H15-N1-C2-O3 168°; N1-C2-C4-C5 100°; C8-C9-C11-N12 45°; C11-N12-O13-H24 177°; C2 on C4 equatorial; Cl7 on C6 axial; Br10 on C9 axial; C11 on C9 equatorial | 0.043 |
| 5 | H15-N1-C2-O3 -9°; N1-C2-C4-C5 -171°; C8-C9-C11-N12 46°; C11-N12-O13-H24 177°; C2 on C4 equatorial; Cl7 on C6 axial; Br10 on C9 axial; C11 on C9 equatorial | 0.085 |

NC(=O)[C@@H]1C[C@H](Cl)C[C@@](Br)(/C=N/O)N1:

| conformer | shape | energy above the lowest (eV) |
| --- | --- | --- |
| 1 | H15-N1-C2-O3 5°; N1-C2-C4-C5 102°; C8-C9-C11-N12 134°; C11-N12-O13-H24 179°; C2 on C4 equatorial; Cl7 on C6 equatorial; Br10 on C9 equatorial; C11 on C9 axial | 0.000 |
| 2 | H15-N1-C2-O3 -177°; N1-C2-C4-C5 149°; C8-C9-C11-N12 -6°; C11-N12-O13-H24 179°; C2 on C4 equatorial; Cl7 on C6 equatorial; Br10 on C9 equatorial; C11 on C9 axial | 0.036 |
| 3 | H15-N1-C2-O3 172°; N1-C2-C4-C5 98°; C8-C9-C11-N12 -2°; C11-N12-O13-H24 179°; C2 on C4 equatorial; Cl7 on C6 equatorial; Br10 on C9 equatorial; C11 on C9 axial | 0.038 |
| 4 | H15-N1-C2-O3 5°; N1-C2-C4-C5 -96°; C8-C9-C11-N12 -4°; C11-N12-O13-H24 178°; C2 on C4 equatorial; Cl7 on C6 equatorial; Br10 on C9 equatorial; C11 on C9 axial | 0.100 |
| 5 | H15-N1-C2-O3 -175°; N1-C2-C4-C5 153°; C8-C9-C11-N12 132°; C11-N12-O13-H24 -179°; C2 on C4 equatorial; Cl7 on C6 equatorial; Br10 on C9 equatorial; C11 on C9 axial | 0.123 |